Bonds broken and formed (computed, isolated molecules, 298.15 K, bond dissociation enthalpies in kcal/mol, from a machine-learned potential, ±0.5 kcal/mol)

COC(C)=NCC(F)(F)F + N → NF + COC(C)=NCC(F)F; broken F-C in COC(C)=NCC(F)(F)F 128.0, N-H in N 107.2; formed F-N in NF 69.7, C-H in COC(C)=NCC(F)F 102.7; ΔH 235.2 - 172.4 = 62.8 kcal/mol

COC(C)=NCC1CCC1 + [H][H] → C1CCC1 + CN=C(C)OC; broken C-C in COC(C)=NCC1CCC1 79.9, H-H in [H][H] 104.1; formed C-H in C1CCC1 99.8, C-H in CN=C(C)OC 89.1; ΔH 184.0 - 188.9 = -4.9 kcal/mol

COC(C)=NCCN + OO → COC(C)=NO + NCCO; broken N-C in COC(C)=NCCN 81.6, O-O in OO 50.1; formed N-O in COC(C)=NO 62.6, C-O in NCCO 96.7; ΔH 131.7 - 159.3 = -27.6 kcal/mol